Electron affinities of radicals (calculated, isolated molecules, 298.15 K, from a machine-learned potential, ±3 kJ/mol)

radical,anion,electron affinity (kJ/mol)
COC(=O)C1CCC([NH])NC1,COC(=O)C1CCC([NH-])NC1,118
COC(=O)C1CCC(N)[N]C1,COC(=O)C1CCC(N)[N-]C1,128
COC(=O)[C]1CCC(COc2onc3c2CCC3)C(N(C)C)C1,COC(=O)[C-]1CCC(COc2onc3c2CCC3)C(N(C)C)C1,165
COC(=O)[C]1CCC(N)NC1,COC(=O)[C-]1CCC(N)NC1,166
COC(=O)[C]1CCC(F)OC1,COC(=O)[C-]1CCC(F)OC1,182
COC(=O)[C]1CCC(C#N)(NS(=O)(=O)c2cc(O)ncn2)C1,COC(=O)[C-]1CCC(C#N)(NS(=O)(=O)c2cc(O)ncn2)C1,201
COC(=O)C1CCC(C#N)([N]S(=O)(=O)c2cc(O)ncn2)C1,COC(=O)C1CCC(C#N)([N-]S(=O)(=O)c2cc(O)ncn2)C1,392
COC(=O)C1CCC(C#N)(NS(=O)(=O)c2cc([O])ncn2)C1,COC(=O)C1CCC(C#N)(NS(=O)(=O)c2cc([O-])ncn2)C1,420